Conformers (computed, isolated molecules, atoms numbered as in the SMILES, hydrogens last, ±0.4 kJ/mol)

c1ccc(-c2cccc(CCC3CC3)c2)cc1

| conformer | shape | relative energy (kJ/mol) |
| --- | --- | --- |
| 1 | C3-C4-C5-C6 39°; C8-C9-C10-C11 104°; C9-C10-C11-C12 -62°; C10-C11-C12-C13 -151° | 0.00 |
| 2 | C3-C4-C5-C6 141°; C8-C9-C10-C11 102°; C9-C10-C11-C12 -61°; C10-C11-C12-C13 -80° | 0.02 |
| 3 | C3-C4-C5-C6 40°; C8-C9-C10-C11 -100°; C9-C10-C11-C12 63°; C10-C11-C12-C13 -158° | 0.61 |
| 4 | C3-C4-C5-C6 40°; C8-C9-C10-C11 -87°; C9-C10-C11-C12 179°; C10-C11-C12-C13 -153° | 0.78 |
| 5 | C3-C4-C5-C6 -39°; C8-C9-C10-C11 -93°; C9-C10-C11-C12 -179°; C10-C11-C12-C13 153° | 0.82 |

CP(C)O[C@@H](CN)C(=O)Nc1ccc(F)cc1F

| conformer | shape | relative energy (kJ/mol) |
| --- | --- | --- |
| 1 | C1-P2-O4-C5 -151°; P2-O4-C5-C6 130°; O4-C5-C6-N7 -61°; C5-C6-N7-H28 -62°; O4-C5-C8-O9 173°; hydrogen bond N10-H···O4 2.08 Å | 0.00 |
| 2 | C1-P2-O4-C5 -160°; P2-O4-C5-C6 142°; O4-C5-C6-N7 56°; C5-C6-N7-H28 -63°; O4-C5-C8-O9 89°; hydrogen bond N10-H···N7 1.93 Å | 1.05 |
| 3 | C1-P2-O4-C5 -135°; P2-O4-C5-C6 161°; O4-C5-C6-N7 -167°; C5-C6-N7-H28 -166°; O4-C5-C8-O9 16°; hydrogen bond N10-H···N7 1.95 Å | 2.64 |
| 4 | C1-P2-O4-C5 45°; P2-O4-C5-C6 143°; O4-C5-C6-N7 -62°; C5-C6-N7-H28 56°; O4-C5-C8-O9 164° | 4.17 |
| 5 | C1-P2-O4-C5 -111°; P2-O4-C5-C6 141°; O4-C5-C6-N7 -172°; C5-C6-N7-H28 66°; O4-C5-C8-O9 172°; hydrogen bond N10-H···O4 2.08 Å | 4.92 |

C[C@@H]1C[C@@H](N)CO1

| conformer | shape | relative energy (kJ/mol) |
| --- | --- | --- |
| 1 | C3-C4-N5-H15 -71° | 0.00 |
| 2 | C3-C4-N5-H15 -56° | 1.86 |
| 3 | C3-C4-N5-H15 -179° | 2.82 |

C[C@@H]1C[C@H](N)CO1

| conformer | shape | relative energy (kJ/mol) |
| --- | --- | --- |
| 1 | C3-C4-N5-H15 -61° | 0.00 |
| 2 | C3-C4-N5-H15 -51° | 3.18 |
| 3 | C3-C4-N5-H15 178° | 3.56 |
| 4 | C3-C4-N5-H15 -175° | 5.17 |